Molecules relaxed and distorted, calculated positions (Å). Atoms in the order of the SMILES, hydrogens last

# CC(=O)C(=O)/C=C\[C@@H](C)O

0.344 eV higher:
atom x y z
C1 3.252 0.421 1.581
C2 1.856 0.945 1.663
O3 1.441 1.659 2.527
C4 0.919 0.488 0.523
O5 1.346 -0.167 -0.421
C6 -0.472 0.935 0.602
C7 -1.466 0.399 -0.086
C8 -1.333 -0.713 -1.122
C9 -2.748 -1.209 -1.505
O10 -0.757 -0.341 -2.321
H11 3.710 0.691 0.617
H12 3.863 0.817 2.376
H13 3.251 -0.692 1.612
H14 -0.640 1.719 1.318
H15 -2.464 0.810 0.071
H16 -0.788 -1.541 -0.639
H17 -3.313 -0.491 -1.967
H18 -3.280 -1.594 -0.598
H19 -2.626 -2.060 -2.207
H20 0.212 -0.202 -2.025

Relaxed:
atom x y z
C1 3.266 0.415 1.573
C2 1.863 0.934 1.643
O3 1.452 1.667 2.514
C4 0.917 0.492 0.513
O5 1.374 -0.190 -0.391
C6 -0.473 0.948 0.604
C7 -1.478 0.414 -0.112
C8 -1.366 -0.724 -1.099
C9 -2.732 -1.244 -1.485
O10 -0.722 -0.299 -2.289
H11 3.717 0.694 0.622
H12 3.839 0.818 2.401
H13 3.259 -0.674 1.606
H14 -0.666 1.737 1.315
H15 -2.468 0.834 0.030
H16 -0.783 -1.527 -0.637
H17 -3.299 -0.459 -1.981
H18 -3.280 -1.572 -0.602
H19 -2.631 -2.083 -2.170
H20 0.204 -0.178 -2.053

# C=C(C)C[C@@H](C(=O)O)C(F)(F)F

0.359 eV higher:
atom x y z
C1 -2.407 0.256 0.298
C2 -1.229 0.857 0.119
C3 -0.805 2.051 0.923
C4 -0.249 0.347 -0.903
C5 0.938 -0.359 -0.238
C6 0.465 -1.627 0.447
O7 -0.206 -2.474 -0.074
O8 0.875 -1.682 1.725
C9 1.980 -0.749 -1.332
F10 2.565 0.429 -1.732
F11 1.555 -1.388 -2.287
F12 3.000 -1.408 -0.690
H13 -3.110 0.617 1.037
H14 -2.691 -0.606 -0.289
H15 0.089 1.839 1.511
H16 -0.566 2.891 0.268
H17 -1.590 2.360 1.609
H18 0.135 1.177 -1.498
H19 -0.733 -0.360 -1.572
H20 1.416 0.280 0.502
H21 0.530 -2.508 2.089

Relaxed:
atom x y z
C1 -2.407 0.256 0.298
C2 -1.229 0.857 0.119
C3 -0.805 2.051 0.923
C4 -0.249 0.347 -0.903
C5 0.938 -0.359 -0.238
C6 0.465 -1.627 0.447
O7 -0.206 -2.474 -0.074
O8 0.875 -1.682 1.725
C9 2.017 -0.693 -1.250
F10 2.565 0.429 -1.732
F11 1.555 -1.388 -2.287
F12 3.000 -1.408 -0.690
H13 -3.110 0.617 1.037
H14 -2.691 -0.606 -0.289
H15 0.089 1.839 1.511
H16 -0.566 2.891 0.268
H17 -1.590 2.360 1.609
H18 0.135 1.177 -1.498
H19 -0.733 -0.360 -1.572
H20 1.416 0.280 0.502
H21 0.530 -2.508 2.089

# COC(=O)CC(=O)SCc1ccc(C)cc1

0.238 eV higher:
atom x y z
C1 -0.758 4.962 0.201
O2 -0.256 4.373 -1.006
C3 -0.322 3.033 -1.032
O4 -0.754 2.360 -0.136
C5 0.220 2.510 -2.342
C6 0.249 0.999 -2.343
O7 -0.696 0.327 -2.678
S8 1.798 0.345 -1.808
C9 1.390 -1.425 -1.776
C10 0.785 -1.861 -0.475
C11 -0.598 -1.931 -0.322
C12 -1.151 -2.326 0.890
C13 -0.344 -2.655 1.977
C14 -0.896 -3.097 3.341
C15 1.039 -2.585 1.817
C16 1.597 -2.193 0.607
H17 -1.805 4.704 0.338
H18 -0.189 4.608 1.055
H19 -0.638 6.031 0.073
H20 -0.435 2.847 -3.146
H21 1.211 2.933 -2.505
H22 0.716 -1.596 -2.611
H23 2.333 -1.936 -1.966
H24 -1.238 -1.665 -1.153
H25 -2.228 -2.379 0.990
H26 -1.216 -2.165 3.876
H27 -0.257 -3.642 3.886
H28 -1.861 -3.631 3.148
H29 1.685 -2.844 2.646
H30 2.674 -2.146 0.503

Relaxed:
atom x y z
C1 -0.758 4.962 0.201
O2 -0.256 4.373 -1.006
C3 -0.322 3.033 -1.032
O4 -0.754 2.360 -0.136
C5 0.220 2.510 -2.342
C6 0.249 0.999 -2.343
O7 -0.696 0.327 -2.678
S8 1.798 0.345 -1.808
C9 1.390 -1.425 -1.776
C10 0.785 -1.861 -0.475
C11 -0.598 -1.931 -0.322
C12 -1.151 -2.326 0.890
C13 -0.344 -2.655 1.977
C14 -0.952 -3.049 3.294
C15 1.039 -2.585 1.817
C16 1.597 -2.193 0.607
H17 -1.805 4.704 0.338
H18 -0.189 4.608 1.055
H19 -0.638 6.031 0.073
H20 -0.435 2.847 -3.146
H21 1.211 2.933 -2.505
H22 0.716 -1.596 -2.611
H23 2.333 -1.936 -1.966
H24 -1.238 -1.665 -1.153
H25 -2.228 -2.379 0.990
H26 -1.216 -2.165 3.876
H27 -0.257 -3.642 3.886
H28 -1.861 -3.631 3.148
H29 1.685 -2.844 2.646
H30 2.674 -2.146 0.503

# C#C/N=C/C=C/[SiH3]

Relaxed:
atom x y z
C1 -0.472 -3.790 2.246
C2 -0.119 -2.915 1.490
N3 0.353 -2.022 0.607
C4 -0.173 -0.848 0.574
C5 0.309 0.143 -0.369
C6 -0.215 1.380 -0.441
Si7 0.380 2.672 -1.636
H8 -0.789 -4.547 2.917
H9 -0.988 -0.563 1.242
H10 1.119 -0.175 -1.014
H11 -1.026 1.615 0.245
H12 -0.723 3.096 -2.520
H13 0.866 3.856 -0.902
H14 1.474 2.096 -2.439

1.938 eV higher:
atom x y z
C1 -0.472 -3.790 2.246
C2 -0.119 -2.915 1.490
N3 0.353 -2.022 0.607
C4 -0.173 -0.848 0.574
C5 0.309 0.143 -0.369
C6 -0.215 1.380 -0.441
Si7 0.052 2.845 -1.394
H8 -0.789 -4.547 2.917
H9 -0.988 -0.563 1.242
H10 1.119 -0.175 -1.014
H11 -1.026 1.615 0.245
H12 -0.723 3.096 -2.520
H13 0.866 3.856 -0.902
H14 1.474 2.096 -2.439

# O=C(/C=C/[C@@H](O)[C@H]1CO1)Oc1ccccc1

Relaxed:
atom x y z
O1 -1.273 -0.606 0.781
C2 -0.590 -0.105 -0.071
C3 0.778 -0.516 -0.448
C4 1.347 -1.554 0.161
C5 2.726 -2.062 -0.142
O6 3.400 -1.290 -1.104
C7 3.534 -2.149 1.137
C8 4.991 -2.113 1.110
O9 4.227 -0.944 1.467
O10 -0.985 0.942 -0.845
C11 -2.258 1.460 -0.614
C12 -2.544 2.121 0.571
C13 -3.802 2.687 0.733
C14 -4.754 2.592 -0.278
C15 -4.445 1.926 -1.459
C16 -3.189 1.353 -1.632
H17 1.278 0.033 -1.232
H18 0.784 -2.079 0.927
H19 2.636 -3.071 -0.555
H20 3.733 -0.515 -0.635
H21 3.038 -2.625 1.976
H22 5.547 -2.548 1.929
H23 5.493 -2.044 0.156
H24 -1.796 2.183 1.346
H25 -4.039 3.203 1.652
H26 -5.729 3.036 -0.146
H27 -5.180 1.850 -2.247
H28 -2.925 0.834 -2.541

0.390 eV higher:
atom x y z
O1 -1.273 -0.606 0.781
C2 -0.590 -0.105 -0.071
C3 0.778 -0.516 -0.448
C4 1.347 -1.554 0.161
C5 2.726 -2.062 -0.142
O6 3.400 -1.290 -1.104
C7 3.534 -2.149 1.137
C8 4.991 -2.113 1.110
O9 4.227 -0.944 1.467
O10 -0.985 0.942 -0.845
C11 -2.258 1.460 -0.614
C12 -2.618 2.114 0.493
C13 -3.802 2.687 0.733
C14 -4.754 2.592 -0.278
C15 -4.445 1.926 -1.459
C16 -3.189 1.353 -1.632
H17 1.278 0.033 -1.232
H18 0.784 -2.079 0.927
H19 2.636 -3.071 -0.555
H20 3.733 -0.515 -0.635
H21 3.038 -2.625 1.976
H22 5.547 -2.548 1.929
H23 5.493 -2.044 0.156
H24 -1.796 2.183 1.346
H25 -4.039 3.203 1.652
H26 -5.729 3.036 -0.146
H27 -5.180 1.850 -2.247
H28 -2.925 0.834 -2.541

# C#CC/C(O)=C/C(=O)CCl

Relaxed:
atom x y z
C1 2.852 1.675 -0.702
C2 1.662 1.839 -0.785
C3 0.223 2.041 -0.885
C4 -0.611 0.893 -0.398
O5 -1.904 1.140 -0.518
C6 -0.115 -0.270 0.107
C7 -1.024 -1.291 0.542
O8 -2.256 -1.170 0.480
C9 -0.534 -2.587 1.155
Cl10 1.189 -2.942 0.922
H11 3.902 1.536 -0.630
H12 -0.059 2.233 -1.922
H13 -0.074 2.927 -0.320
H14 -2.369 0.332 -0.172
H15 0.949 -0.410 0.173
H16 -1.111 -3.402 0.729
H17 -0.721 -2.545 2.225

0.457 eV higher:
atom x y z
C1 2.852 1.675 -0.702
C2 1.662 1.839 -0.785
C3 0.223 2.041 -0.885
C4 -0.611 0.893 -0.398
O5 -1.904 1.140 -0.518
C6 -0.115 -0.270 0.107
C7 -1.123 -1.281 0.537
O8 -2.256 -1.170 0.480
C9 -0.534 -2.587 1.155
Cl10 1.189 -2.942 0.922
H11 3.902 1.536 -0.630
H12 -0.059 2.233 -1.922
H13 -0.074 2.927 -0.320
H14 -2.369 0.332 -0.172
H15 0.949 -0.410 0.173
H16 -1.111 -3.402 0.729
H17 -0.721 -2.545 2.225

# Cc1ccc([C@@H](O)/C=C/C(=O)[C@H]2CO2)cc1

1.098 eV higher:
atom x y z
C1 1.204 1.576 -4.115
C2 0.915 0.533 -2.945
C3 1.565 0.992 -1.691
C4 1.364 0.181 -0.585
C5 0.597 -0.981 -0.692
C6 0.370 -1.849 0.527
O7 1.584 -2.190 1.173
C8 -0.511 -1.127 1.498
C9 -0.138 -0.809 2.744
C10 -0.955 -0.085 3.735
O11 -0.613 -0.054 4.903
C12 -2.180 0.707 3.373
C13 -2.173 1.642 2.240
O14 -2.914 0.428 2.180
C15 0.043 -1.310 -1.923
C16 0.247 -0.490 -3.031
H17 0.556 2.449 -4.047
H18 2.232 1.933 -4.168
H19 0.973 1.061 -5.046
H20 2.165 1.888 -1.596
H21 1.804 0.439 0.369
H22 -0.156 -2.756 0.204
H23 2.181 -2.536 0.506
H24 -1.489 -0.857 1.126
H25 0.830 -1.117 3.116
H26 -2.786 0.947 4.238
H27 -2.769 2.542 2.305
H28 -1.302 1.677 1.595
H29 -0.547 -2.212 -2.022
H30 -0.185 -0.764 -3.985

Relaxed:
atom x y z
C1 1.204 1.576 -4.115
C2 1.005 0.672 -2.932
C3 1.565 0.992 -1.691
C4 1.364 0.181 -0.585
C5 0.597 -0.981 -0.692
C6 0.370 -1.849 0.527
O7 1.584 -2.190 1.173
C8 -0.511 -1.127 1.498
C9 -0.138 -0.809 2.744
C10 -0.955 -0.085 3.735
O11 -0.613 -0.054 4.903
C12 -2.180 0.707 3.373
C13 -2.173 1.642 2.240
O14 -2.914 0.428 2.180
C15 0.043 -1.310 -1.923
C16 0.247 -0.490 -3.031
H17 0.556 2.449 -4.047
H18 2.232 1.933 -4.168
H19 0.973 1.061 -5.046
H20 2.165 1.888 -1.596
H21 1.804 0.439 0.369
H22 -0.156 -2.756 0.204
H23 2.181 -2.536 0.506
H24 -1.489 -0.857 1.126
H25 0.830 -1.117 3.116
H26 -2.786 0.947 4.238
H27 -2.769 2.542 2.305
H28 -1.302 1.677 1.595
H29 -0.547 -2.212 -2.022
H30 -0.185 -0.764 -3.985